**Bond dissociation enthalpy by substituent, calculated (isolated molecules, 298.15 K, from a machine-learned potential, ±0.02 eV)**

substituent	molecule	product	bond dissociation enthalpy (eV)
cyclobutyl	CCN(C=O)CC1CCC1	C[CH]N(C=O)CC1CCC1 + [H]	4.030
H	CCN(C)C=O	C[CH]N(C)C=O + [H]	4.045
4-pyridyl	CCN(C=O)Cc1ccncc1	C[CH]N(C=O)Cc1ccncc1 + [H]	4.053
formyl	CCN(C=O)CC=O	C[CH]N(C=O)CC=O + [H]	4.074
methoxycarbonyl	CCN(C=O)CC(=O)OC	C[CH]N(C=O)CC(=O)OC + [H]	4.076
trifluoromethoxy	CCN(C=O)COC(F)(F)F	C[CH]N(C=O)COC(F)(F)F + [H]	4.108

substituent	molecule	product	bond dissociation enthalpy (eV)
carboxymethyl	N#CCc1cccc(CCC(=O)O)c1	N#CCc1cc[c]c(CCC(=O)O)c1 + [H]	4.893
dimethylphosphino	CP(C)Cc1cccc(CC#N)c1	CP(C)Cc1[c]ccc(CC#N)c1 + [H]	4.898
H	Cc1cccc(CC#N)c1	Cc1[c]ccc(CC#N)c1 + [H]	4.899
hydroxymethyl	N#CCc1cccc(CCO)c1	N#CCc1cc[c]c(CCO)c1 + [H]	4.900
phenyl	N#CCc1cccc(Cc2ccccc2)c1	N#CCc1cc[c]c(Cc2ccccc2)c1 + [H]	4.909
mercapto	N#CCc1cccc(CS)c1	N#CCc1cc[c]c(CS)c1 + [H]	4.924

substituent	molecule	product	bond dissociation enthalpy (eV)
cyclopropyl	O=C(NC[N+](=O)[O-])OCC1CC1	O=C(N[CH][N+](=O)[O-])OCC1CC1 + [H]	3.833
amino	NCOC(=O)NC[N+](=O)[O-]	NCOC(=O)N[CH][N+](=O)[O-] + [H]	3.835
vinyl	C=CCOC(=O)NC[N+](=O)[O-]	C=CCOC(=O)N[CH][N+](=O)[O-] + [H]	3.843
H	COC(=O)NC[N+](=O)[O-]	COC(=O)N[CH][N+](=O)[O-] + [H]	3.844
tert-butyl	CC(C)(C)COC(=O)NC[N+](=O)[O-]	CC(C)(C)COC(=O)N[CH][N+](=O)[O-] + [H]	3.851
mercapto	O=C(NC[N+](=O)[O-])OCS	O=C(N[CH][N+](=O)[O-])OCS + [H]	3.865
chloro	O=C(NC[N+](=O)[O-])OCCl	O=C(N[CH][N+](=O)[O-])OCCl + [H]	3.898
formyl	O=CCOC(=O)NC[N+](=O)[O-]	O=CCOC(=O)N[CH][N+](=O)[O-] + [H]	3.903
nitro	O=C(NC[N+](=O)[O-])OC[N+](=O)[O-]	O=C(N[CH][N+](=O)[O-])OC[N+](=O)[O-] + [H]	3.913
cyano	N#CCOC(=O)NC[N+](=O)[O-]	N#CCOC(=O)N[CH][N+](=O)[O-] + [H]	3.914
methylsulfonyl	CS(=O)(=O)COC(=O)NC[N+](=O)[O-]	CS(=O)(=O)COC(=O)N[CH][N+](=O)[O-] + [H]	3.959
acetamido	CC(=O)NCOC(=O)NC[N+](=O)[O-]	CC(=O)NCOC(=O)N[CH][N+](=O)[O-] + [H]	3.982